Isomers, computed (isolated molecules, 298.15 K)

**C8H10N2O (±0.2 kcal/mol)**

{"isomer": "N#CC[C@H]1C[C@@H]1/C=C/C(N)=O", "relative_enthalpy_kcal_per_mol": 0.0}
{"isomer": "N#CC[C@H]1C[C@@H]1/C=C\\C(N)=O", "relative_enthalpy_kcal_per_mol": 1.3}
{"isomer": "N#CC[C@H]1C[C@H]1/C=C/C(N)=O", "relative_enthalpy_kcal_per_mol": 1.6}
{"isomer": "N#CC[C@H]1C[C@H]1/C=C\\C(N)=O", "relative_enthalpy_kcal_per_mol": 2.9}

**C11H13NO5 (±0.7 kcal/mol)**

{"isomer": "COC(=O)N[C@H](C(=O)O)c1ccc(OC)cc1", "relative_enthalpy_kcal_per_mol": 0.0}
{"isomer": "COC(=O)COC(=O)OCc1ccc(N)cc1", "relative_enthalpy_kcal_per_mol": 3.4}
{"isomer": "CC(=O)OC[C@H](CO)c1ccc([N+](=O)[O-])cc1", "relative_enthalpy_kcal_per_mol": 67.5}
{"isomer": "CC(=O)[C@H](O)[C@@H](O)Cc1ccc([N+](=O)[O-])cc1", "relative_enthalpy_kcal_per_mol": 72.0}
{"isomer": "CO[C@](O)(CC(C)=O)c1ccc([N+](=O)[O-])cc1", "relative_enthalpy_kcal_per_mol": 76.0}
{"isomer": "COCCOC(=O)Cc1ccc([N+](=O)[O-])cc1", "relative_enthalpy_kcal_per_mol": 81.3}
{"isomer": "COC(C=O)(Cc1ccc([N+](=O)[O-])cc1)OC", "relative_enthalpy_kcal_per_mol": 101.2}
{"isomer": "CO[C@](O)(Cc1ccc([N+](=O)[O-])cc1)[C@H]1CO1", "relative_enthalpy_kcal_per_mol": 106.2}

**C14H24N4O4 (±0.3 kcal/mol)**

{"isomer": "CC(C)(C)[C@]1(Oc2nnon2)C[C@H](C(N)=O)CC[C@H]1CCO", "relative_enthalpy_kcal_per_mol": 0.0}
{"isomer": "CC(C)(C)[C@]1(Oc2nnon2)C[C@@H](C(N)=O)CC[C@@H]1CCO", "relative_enthalpy_kcal_per_mol": 3.0}
{"isomer": "CC(C)(C)[C@]1(Oc2nnon2)C[C@H](C(N)=O)CC[C@@H]1CCO", "relative_enthalpy_kcal_per_mol": 3.7}
{"isomer": "CC(C)(C)[C@]1(Oc2nnon2)C[C@@H](C(N)=O)CC[C@H]1CCO", "relative_enthalpy_kcal_per_mol": 4.8}

**C6H8N2O (±0.4 kcal/mol)**

{"isomer": "C=CC/C(CC#N)=N/O", "relative_enthalpy_kcal_per_mol": 0.0}
{"isomer": "C#C[C@H]1N[C@H]1NC(C)=O", "relative_enthalpy_kcal_per_mol": 1.6}

**C6H9NO (±0.18 kcal/mol)**

{"isomer": "COC[C@H]1C[C@@H]1C#N", "relative_enthalpy_kcal_per_mol": 0.0}
{"isomer": "COC[C@H]1C[C@H]1C#N", "relative_enthalpy_kcal_per_mol": 0.5}

**C10H12ClNO4 (±0.7 kcal/mol)**

{"isomer": "O=[N+]([O-])c1ccc(C[C@H](O)[C@@H](O)CCl)cc1", "relative_enthalpy_kcal_per_mol": 0.0}
{"isomer": "O=[N+]([O-])c1ccc([C@H](O)[C@H](O)CCCl)cc1", "relative_enthalpy_kcal_per_mol": 1.6}
{"isomer": "CO[C@](O)(CCl)Cc1ccc([N+](=O)[O-])cc1", "relative_enthalpy_kcal_per_mol": 5.3}

**C4H7FOS (±0.17 kcal/mol)**

{"isomer": "C[S@](=O)/C=C/CF", "relative_enthalpy_kcal_per_mol": 0.0}
{"isomer": "C[S@](=O)/C=C\\CF", "relative_enthalpy_kcal_per_mol": 3.1}

**C7H11NO2S (±0.5 kcal/mol)**

{"isomer": "CSCC(=O)/C=C\\CC(N)=O", "relative_enthalpy_kcal_per_mol": 0.0}
{"isomer": "CSC/C=C/C(=O)CC(N)=O", "relative_enthalpy_kcal_per_mol": 0.1}
{"isomer": "CC(=O)NCC(=O)/C=C/CS", "relative_enthalpy_kcal_per_mol": 2.2}
{"isomer": "C=CCCC(=O)/N=C\\[S@](C)=O", "relative_enthalpy_kcal_per_mol": 45.0}
{"isomer": "C#CCC(=O)N(C)C[S@](C)=O", "relative_enthalpy_kcal_per_mol": 55.0}